Geometry (computed, isolated molecules, Å, at the energy minimum):

28
C9H16O2S
H -2.5564 -1.2414 -1.6412
C -0.2698 0.3117 -0.1113
H 0.6612 -0.9366 -1.5792
C 0.1380 1.5435 -0.9337
O 1.5912 2.3650 0.8281
C -1.6203 0.5409 0.5631
H 0.9969 1.2890 -1.5614
H -0.3164 3.0842 0.5240
H -2.3897 0.7286 -0.1854
C -0.4650 -2.2499 -0.3289
O -1.4746 -2.5126 0.2860
C 1.1909 1.3281 1.7024
H 1.5872 -2.7568 -0.0357
H 1.7366 -0.2839 0.4314
H 0.8692 -3.4324 -1.4893
C 0.8306 0.0651 0.9361
C 0.6823 -3.2148 -0.4368
C -0.2958 -0.9157 -1.0536
C 0.5390 2.7150 -0.0536
H -1.9181 -0.3233 1.1524
H 0.3471 1.6650 2.3157
H 0.9124 3.5362 -0.6614
S -1.5216 -0.8520 -2.3957
H 0.4555 -4.1304 0.0999
H 0.5178 -0.7108 1.6403
H -0.6787 1.8365 -1.5957
H 2.0349 1.1438 2.3636
H -1.5844 1.4077 1.2200

Structure: CC(=O)[C@@H](S)C1(C)CCOCC1

30
C8H8N6O6S2
H 3.0681 2.3310 2.3887
H 0.1155 -2.7809 -0.5499
C -0.0276 0.2706 -0.0187
O -2.3659 -0.7536 0.3521
H -0.9495 0.8914 2.4469
N 1.2193 0.4214 0.7189
N 3.1518 0.2834 1.7480
C 2.2689 -0.3810 1.0266
C -0.9179 1.5229 0.3688
O 3.6547 -2.2578 1.1986
H 4.0354 -1.5502 1.7461
N -0.8369 -2.4382 -0.5001
N 1.4474 1.6494 1.2529
N -2.7591 -0.7543 -3.7168
H -2.4757 1.4974 1.7850
H -1.9765 2.1959 -2.8541
N -2.9744 0.4809 -3.6937
S 0.4402 0.2770 -1.7776
C -1.1010 0.1930 -2.5865
C -1.3963 1.6319 1.7901
C 2.6076 1.5166 1.8589
H -1.3054 -2.3140 -1.3871
O -1.1985 2.3212 -0.4803
H -1.1592 2.6326 2.1403
S -1.0268 -1.2201 0.5122
C -1.9798 1.1353 -3.0081
O -1.5395 -1.0073 -3.0135
O 1.9060 -2.4265 -0.1530
C 2.5569 -1.7863 0.6270
O -0.4821 -1.5815 1.7780

Structure: CC(=O)[C@@](Sc1cnno1)(n1ncnc1C(=O)O)S(N)(=O)=O

42
C14H22N2O3S
H 0.5025 2.4853 -0.2891
H 3.0847 -0.3406 1.4985
H -0.5079 4.7189 -0.3435
H -1.3727 0.3476 0.7690
C -0.0056 -1.5962 -0.8029
C 0.9878 -0.8001 1.4088
O 1.5628 -3.3809 -0.4407
C 1.1696 -2.5041 -1.1724
H 2.7381 2.0423 2.3692
C 1.8143 -2.1898 -2.4932
H 1.9762 -1.1175 -2.6062
N -1.2925 -3.6453 -2.3303
H 0.0963 1.6327 2.6006
H -2.0455 2.7679 -0.2585
H 2.2354 -0.1462 3.0113
H -1.0663 0.7743 -0.9010
H 2.4388 1.7644 0.6780
C -1.7357 -3.5671 -1.1174
C -0.5920 0.6894 0.0814
H 0.1426 -0.7289 2.0986
H 1.2878 -1.8480 1.4027
H 0.7532 3.1748 2.1136
O -2.2408 5.2756 0.6562
H -1.9492 2.7573 1.4944
C -2.7832 -5.1549 -2.0139
H 2.7541 -2.7248 -2.5837
H -3.4845 -5.9656 -2.0781
C 0.4969 -0.3860 0.0143
O -2.6859 -4.4899 -0.8324
C -1.0727 4.4751 0.5628
H -0.4720 -1.2424 -1.7226
H 1.1263 -2.5074 -3.2776
N -1.9971 -4.7085 -2.9226
H -0.4623 4.7628 1.4159
C -0.1479 2.0915 0.5029
C 2.1561 0.0313 1.9372
H -2.8107 5.0583 -0.0838
C 2.0619 1.5366 1.6787
C -1.3855 2.9892 0.5870
S -1.2774 -2.4770 0.1416
C 0.6583 2.1331 1.8054
H 1.3433 0.0132 -0.5581

Structure: CC(=O)[C@@H](Sc1nnco1)[C@@H]1CCCC[C@H](CCO)C1